**Enthalpies of isomers (calculated, isolated molecules, 298.15 K, machine-learned potential, ±1.1 kJ/mol)**

C8H15F2N

| isomer | ΔH relative to the lowest isomer listed (kJ/mol) |
| --- | --- |
| NC[C@@H]1CC[C@H](C(F)F)CC1 | 7 |
| NC[C@@H]1CC[C@@H](C(F)F)CC1 | 0 |

C3H6N2O2

| isomer | ΔH relative to the lowest isomer listed (kJ/mol) |
| --- | --- |
| CC(=O)O/C=N/N | 15 |
| CC(=O)O/C=N\N | 0 |

C5H7ClS

| isomer | ΔH relative to the lowest isomer listed (kJ/mol) |
| --- | --- |
| C#CCC[C@H](S)Cl | 12 |
| CC#CC[C@H](S)Cl | 0 |

C13H23N2O3PS

| isomer | ΔH relative to the lowest isomer listed (kJ/mol) |
| --- | --- |
| C#C[C@H]1[C@H](CO)N(P(C)C)[C@]2(S(C)(=O)=O)CCNC[C@@H]12 | 41 |
| C#C[C@H]1[C@@H](CO)N(P(C)C)[C@@]2(S(C)(=O)=O)CCNC[C@H]12 | 19 |
| C#C[C@H]1[C@H](CO)N(P(C)C)[C@@]2(S(C)(=O)=O)CCNC[C@H]12 | 11 |
| C#C[C@H]1[C@@H](CO)N(P(C)C)[C@]2(S(C)(=O)=O)CCNC[C@H]12 | 0 |